# Bond strengths, computed (isolated molecules, 298.15 K, ±2 kJ/mol)

## Cc1ccc(CC(=O)NCCC#N)cc1

bond: radicals formed | bond dissociation enthalpy (kJ/mol)
C-C: [CH3] + N#CCCNC(=O)Cc1cc[c]cc1 | 433.8
C-C: Cc1cc[c]cc1 + [CH2]C(=O)NCCC#N | 423.1
C-C: [CH2]c1ccc(C)cc1 + N#CCCN[C]=O | 328.6
C-N: Cc1ccc(C[C]=O)cc1 + N#CCC[NH] | 417.6
C-N: Cc1ccc(CC([NH])=O)cc1 + [CH2]CC#N | 417.7
C-C: [CH2]NC(=O)Cc1ccc(C)cc1 + [CH2]C#N | 327.9
C-C: [CH2]CNC(=O)Cc1ccc(C)cc1 + [C]#N | 515.0
C-H: [CH2]c1ccc(CC(=O)NCCC#N)cc1 + [H] | 374.9
C-H: Cc1[c]cc(CC(=O)NCCC#N)cc1 + [H] | 471.1
C-H: Cc1c[c]c(CC(=O)NCCC#N)cc1 + [H] | 471.5
C-H: Cc1ccc([CH]C(=O)NCCC#N)cc1 + [H] | 360.6
N-H: Cc1ccc(CC(=O)[N]CCC#N)cc1 + [H] | 460.9
C-H: Cc1ccc(CC(=O)N[CH]CC#N)cc1 + [H] | 406.4
C-H: Cc1ccc(CC(=O)NC[CH]C#N)cc1 + [H] | 395.7

## COCNS(C)(=O)=O

C-O: [CH3] + CS(=O)(=O)NC[O] | 352.2
C-O: C[O] + [CH2]NS(C)(=O)=O | 355.8
C-N: [CH2]OC + CS([NH])(=O)=O | 372.2
N-S: COC[NH] + C[S](=O)=O | 317.8
C-S: COCN[S](=O)=O + [CH3] | 315.2
C-H: [CH2]OCNS(C)(=O)=O + [H] | 405.9
C-H: CO[CH]NS(C)(=O)=O + [H] | 398.9
N-H: COC[N]S(C)(=O)=O + [H] | 428.8
C-H: [CH2]S(=O)(=O)NCOC + [H] | 435.3